# Reaction energies (calculated, isolated molecules, 298.15 K, machine-learned potential, ±0.8 kcal/mol)

reaction                                                                          type                                             reaction enthalpy (kcal/mol)
CC(C)(C)c1cccc(CCF)c1 + C -> CC + CC(C)c1cccc(CCF)c1                              exchange of groups with methane                  3.7
CC(C)(C)c1cccc(CCF)c1 + O[N+](=O)[O-] -> CC(C)(C)c1cc(CCF)cc([N+](=O)[O-])c1 + O  nitration of the aromatic ring with nitric acid  -31.3